## Computed reaction enthalpies from bond strengths (isolated molecules, 298.15 K, bond dissociation enthalpies in kcal/mol, machine-learned potential, ±0.5 kcal/mol)

OCc1ccc(Br)o1 + ClCl → Cl + OC(Cl)c1ccc(Br)o1; broken H-C in OCc1ccc(Br)o1 80.9, Cl-Cl in ClCl 57.8; formed H-Cl in Cl 103.0, C-Cl in OC(Cl)c1ccc(Br)o1 66.9; ΔH 138.7 - 169.9 = -31.2 kcal/mol